**Calculated electron affinities of radicals (gas phase, 298.15 K, from a machine-learned potential, ±0.5 kcal/mol)**

radical: anion; electron affinity (kcal/mol)
- CC(C)(C)C1[CH]C(=O)OC1: CC(C)(C)C1[CH-]C(=O)OC1; 43.1
- [CH2]C(=O)OC1CCN(C(C)(C)C)C1: [CH2-]C(=O)OC1CCN(C(C)(C)C)C1; 44.0
- C#CCC(=O)[CH]C(C)(C)C: C#CCC(=O)[CH-]C(C)(C)C; 47.6
- C#C[CH]C(=O)CC(C)(C)C: C#C[CH-]C(=O)CC(C)(C)C; 52.7
- [CH2]S(=O)C1=CC1CCO: [CH2-]S(=O)C1=CC1CCO; 54.0
- CC(CO)C[S]: CC(CO)C[S-]; 56.5
- CS(=O)C1=CC1CC[O]: CS(=O)C1=CC1CC[O-]; 58.3
- N#Cc1ccc([C]2NC(=O)NC2=O)cc1: N#Cc1ccc(-[c-]2[nH]c(=O)[nH]c2=O)cc1; 61.0
- O=S(=O)(NCC1CC1)c1cccc([S])c1: O=S(=O)(NCC1CC1)c1cccc([S-])c1; 67.9
- [C]#CCC(=O)CC(C)(C)C: [C-]#CCC(=O)CC(C)(C)C; 76.4
- O=S(=O)([N]CC1CC1)c1cccc(S)c1: O=S(=O)([N-]CC1CC1)c1cccc(S)c1; 76.6
- N#Cc1ccc(C2[N]C(=O)NC2=O)cc1: N#Cc1ccc(C2[N-]C(=O)NC2=O)cc1; 87.6
- N#Cc1ccc(C2NC(=O)[N]C2=O)cc1: N#Cc1ccc(C2NC(=O)[N-]C2=O)cc1; 103.8